# Enthalpies of homolysis (computed, isolated molecules, 298.15 K, some bonds left out, ±3 kJ/mol)

## CC(CC(N)=O)(C[N+](=O)[O-])c1c(O)ccn1CO

bond: radicals formed | enthalpy of homolysis (kJ/mol)
C-C: C[C](C[N+](=O)[O-])c1c(O)ccn1CO + [CH2]C(N)=O | 289.8
C-N: CC(CC(N)=O)(C[N+](=O)[O-])C1=C(O)C=C[N]1 + [CH2]O | 295.0
O-H: CC(CC(N)=O)(C[N+](=O)[O-])c1c([O])ccn1CO + hydrogen atom ([H]) | 303.3
C-C: C[C](CC(N)=O)c1c(O)ccn1CO + [CH2][N+](=O)[O-] | 306.0
C-C: methyl radical ([CH3]) + NC(=O)C[C](C[N+](=O)[O-])c1c(O)ccn1CO | 319.7
C-C: [CH2]C(C)(C[N+](=O)[O-])c1c(O)ccn1CO + N[C]=O | 369.7
C-H: CC(CC(N)=O)(C[N+](=O)[O-])c1c(O)ccn1[CH]O + hydrogen atom ([H]) | 370.9
C-O: [CH2]n1ccc(O)c1C(C)(CC(N)=O)C[N+](=O)[O-] + hydroxyl radical ([OH]) | 395.0
C-H: CC([CH]C(N)=O)(C[N+](=O)[O-])c1c(O)ccn1CO + hydrogen atom ([H]) | 401.0
C-H: CC([CH][N+](=O)[O-])(CC(N)=O)c1c(O)ccn1CO + hydrogen atom ([H]) | 404.6
C-C: C[C](CC(N)=O)C[N+](=O)[O-] + OCn1[c]c(O)cc1 | 416.7
C-H: [CH2]C(CC(N)=O)(C[N+](=O)[O-])c1c(O)ccn1CO + hydrogen atom ([H]) | 421.6
C-N: CC(C[C]=O)(C[N+](=O)[O-])c1c(O)ccn1CO + amino radical ([NH2]) | 425.8
O-H: CC(CC(N)=O)(C[N+](=O)[O-])c1c(O)ccn1C[O] + hydrogen atom ([H]) | 450.1
C-O: CC(CC(N)=O)(C[N+](=O)[O-])c1[c]ccn1CO + hydroxyl radical ([OH]) | 470.8
N-H: CC(CC([NH])=O)(C[N+](=O)[O-])c1c(O)ccn1CO + hydrogen atom ([H]) | 477.1
C-H: CC(CC(N)=O)(C[N+](=O)[O-])c1c(O)c[c]n1CO + hydrogen atom ([H]) | 498.3
C-H: CC(CC(N)=O)(C[N+](=O)[O-])c1c(O)[c]cn1CO + hydrogen atom ([H]) | 506.2

## FC(F)(F)OC=C=Cc1ccco1

C-O: [O]C(F)(F)F + [CH]=C=Cc1ccco1 | 315.9
C-O: F[C](F)F + [O]C=C=Cc1ccco1 | 336.2
C-H: FC(F)(F)OC=C=[C]c1ccco1 + hydrogen atom ([H]) | 362.3
C-H: FC(F)(F)O[C]=C=Cc1ccco1 + hydrogen atom ([H]) | 382.9
C-C: [CH]=C=COC(F)(F)F + [c]1ccco1 | 430.7
C-H: FC(F)(F)OC=C=Cc1cc[c]o1 + hydrogen atom ([H]) | 502.5
C-H: FC(F)(F)OC=C=Cc1c[c]co1 + hydrogen atom ([H]) | 502.9
C-H: FC(F)(F)OC=C=Cc1[c]cco1 + hydrogen atom ([H]) | 503.0

## NN(c1cnncc1C=NC1CCCCC1)C(F)(F)B(O)O

C-N: N[N]c1cnncc1C=NC1CCCCC1 + OB(O)[C](F)F | 243.0
N-N: amino radical ([NH2]) + OB(O)C(F)(F)[N]c1cnncc1C=NC1CCCCC1 | 260.8
C-N: [N]=Cc1cnncc1N(N)C(F)(F)B(O)O + [CH]1CCCCC1 | 325.3
C-H: NN(c1cnncc1C=N[C]1CCCCC1)C(F)(F)B(O)O + hydrogen atom ([H]) | 333.8
N-H: [NH]N(c1cnncc1C=NC1CCCCC1)C(F)(F)B(O)O + hydrogen atom ([H]) | 347.7
C-H: NN(c1cnncc1[C]=NC1CCCCC1)C(F)(F)B(O)O + hydrogen atom ([H]) | 382.5
C-H: NN(c1cnncc1C=NC1C[CH]CCC1)C(F)(F)B(O)O + hydrogen atom ([H]) | 414.0
C-H: NN(c1cnncc1C=NC1CC[CH]CC1)C(F)(F)B(O)O + hydrogen atom ([H]) | 415.9
C-H: NN(c1cnncc1C=NC1[CH]CCCC1)C(F)(F)B(O)O + hydrogen atom ([H]) | 419.8
C-C: NN(c1[c]cnnc1)C(F)(F)B(O)O + [CH]=NC1CCCCC1 | 422.0
C-B: NN([C](F)F)c1cnncc1C=NC1CCCCC1 + O[B]O | 425.6
C-H: NN(c1[c]nncc1C=NC1CCCCC1)C(F)(F)B(O)O + hydrogen atom ([H]) | 440.0
C-F: NN([C](F)B(O)O)c1cnncc1C=NC1CCCCC1 + fluorine atom ([F]) | 443.5
C-H: NN(c1cnn[c]c1C=NC1CCCCC1)C(F)(F)B(O)O + hydrogen atom ([H]) | 461.7
O-H: NN(c1cnncc1C=NC1CCCCC1)C(F)(F)B([O])O + hydrogen atom ([H]) | 489.4
B-O: NN(c1cnncc1C=NC1CCCCC1)C(F)(F)[B]O + hydroxyl radical ([OH]) | 629.9